# Computed conformers (isolated molecules, atoms numbered as in the SMILES, hydrogens last, ±0.004 eV)

## C[P@H]CNC(C)=O

{"conformer": "1", "shape": "C1-P2-C3-N4 -47°; P2-C3-N4-C5 100°; C3-N4-C5-C6 -178°", "energy_above_the_lowest_ev": 0.000}
{"conformer": "2", "shape": "C1-P2-C3-N4 78°; P2-C3-N4-C5 -103°; C3-N4-C5-C6 179°", "energy_above_the_lowest_ev": 0.031}
{"conformer": "3", "shape": "C1-P2-C3-N4 -170°; P2-C3-N4-C5 92°; C3-N4-C5-C6 -175°", "energy_above_the_lowest_ev": 0.058}
{"conformer": "4", "shape": "C1-P2-C3-N4 -52°; P2-C3-N4-C5 155°; C3-N4-C5-C6 -7°", "energy_above_the_lowest_ev": 0.150}
{"conformer": "5", "shape": "C1-P2-C3-N4 80°; P2-C3-N4-C5 -154°; C3-N4-C5-C6 10°", "energy_above_the_lowest_ev": 0.181}

## C[P@H]CS(C)(=O)=O

{"conformer": "1", "shape": "C1-P2-C3-S4 86°; P2-C3-S4-C5 67°", "energy_above_the_lowest_ev": 0.000}
{"conformer": "2", "shape": "C1-P2-C3-S4 -57°; P2-C3-S4-C5 -171°", "energy_above_the_lowest_ev": 0.006}
{"conformer": "3", "shape": "C1-P2-C3-S4 -69°; P2-C3-S4-C5 -71°", "energy_above_the_lowest_ev": 0.036}
{"conformer": "4", "shape": "C1-P2-C3-S4 -175°; P2-C3-S4-C5 -66°", "energy_above_the_lowest_ev": 0.049}
{"conformer": "5", "shape": "C1-P2-C3-S4 -49°; P2-C3-S4-C5 91°", "energy_above_the_lowest_ev": 0.085}